**Enthalpies of isomers, computed (isolated molecules, 298.15 K)**

C8H12O3 (±2 kJ/mol)

isomer: relative enthalpy (kJ/mol)
- C=C(CO/C=C\CO)[C@H]1CO1: 258.9
- C=CO[C@H](/C=C/OC)C(C)=O: 167.8
- CO/C(=C/OC(C)=O)C1CC1: 127.5
- C#CC[C@H](CCO)OC(C)=O: 96.7
- CC/C=C/C(=O)CC(=O)OC: 0.0

C6H13NO (±0.8 kJ/mol)

- C[C@H]1C[C@H](CN)CO1: 1.7
- C[C@H]1C[C@@H](CN)CO1: 0.0

C13H16F3N3O (±1.3 kJ/mol)

- O=C(Nc1c[nH]cn1)[C@H]1C[C@H]2CCC[C@H](C(F)(F)F)[C@@H]21: 35.7
- O=C(Nc1c[nH]cn1)[C@H]1C[C@H]2CCC[C@@H](C(F)(F)F)[C@H]21: 28.1
- O=C(Nc1c[nH]cn1)[C@H]1C[C@H]2CCC[C@@H](C(F)(F)F)[C@@H]21: 18.8
- O=C(Nc1c[nH]cn1)[C@H]1C[C@@H]2CCC[C@H](C(F)(F)F)[C@@H]21: 0.0

C12H13NS (±1 kJ/mol)

- C=C[C@H](C#N)C[C@@H](C=C)c1cccs1: 4.4
- C=C[C@H](C#N)C[C@H](C=C)c1cccs1: 0.0

C16H27FN4OS (±1.4 kJ/mol)

- CC(C)[C@]1(CNc2cnns2)CCC[C@H](C)[C@H](C(N)=O)[C@H](F)C1: 4.7
- CC(C)[C@]1(CNc2cnns2)CCC[C@H](C)[C@@H](C(N)=O)[C@H](F)C1: 4.5
- CC(C)[C@]1(CNc2cnns2)CCC[C@@H](C)[C@H](C(N)=O)[C@@H](F)C1: 1.9
- CC(C)[C@]1(CNc2cnns2)CCC[C@H](C)[C@H](C(N)=O)[C@@H](F)C1: 0.0

C11H13NO (±1 kJ/mol)

- CC(=O)C/C=C\c1cccc(N)c1: 2.6
- CC(=O)C/C=C/c1cccc(N)c1: 0.0

C11H24BN3O4 (±1.2 kJ/mol)

- C=C[C@H]1[C@H](C(C)(C)C)[C@@H](O)[C@H](N)O[C@]1(NN)B(O)O: 12.5
- C=C[C@H]1[C@H](C(C)(C)C)[C@H](O)[C@@H](N)O[C@]1(NN)B(O)O: 9.7
- C=C[C@H]1[C@H](C(C)(C)C)[C@H](O)[C@H](N)O[C@@]1(NN)B(O)O: 4.2
- C=C[C@H]1[C@H](C(C)(C)C)[C@H](O)[C@H](N)O[C@]1(NN)B(O)O: 0.0

C9H14O2 (±0.9 kJ/mol)

- CC(=O)[C@@H]1CCC[C@@H]1C(C)=O: 5.9
- CC(=O)[C@H]1CCC[C@@H]1C(C)=O: 0.0